Bond strengths, computed (gas phase, 298.15 K, ±2 kJ/mol)

Cc1nncc(C(=O)Cc2nccnn2)c1C=CC=NO

bond	radicals formed	bond dissociation enthalpy (kJ/mol)
C-C	methyl radical ([CH3]) + O=C(Cc1nccnn1)c1cnn[c]c1C=CC=NO	426
C-C	Cc1nnc[c]c1C=CC=NO + O=[C]Cc1nccnn1	390
C-C	Cc1nncc([C]=O)c1C=CC=NO + [CH2]c1nccnn1	308
C-C	[CH2]C(=O)c1cnnc(C)c1C=CC=NO + [c]1nccnn1	412
C-C	Cc1[c]c(C(=O)Cc2nccnn2)cnn1 + [CH]=CC=NO	474
C-C	[CH]=Cc1c(C(=O)Cc2nccnn2)cnnc1C + [CH]=NO	475
N-O	Cc1nncc(C(=O)Cc2nccnn2)c1C=CC=[N] + hydroxyl radical ([OH])	269
C-H	[CH2]c1nncc(C(=O)Cc2nccnn2)c1C=CC=NO + hydrogen atom ([H])	385
C-H	Cc1nn[c]c(C(=O)Cc2nccnn2)c1C=CC=NO + hydrogen atom ([H])	462
C-H	Cc1nncc(C(=O)[CH]c2nccnn2)c1C=CC=NO + hydrogen atom ([H])	376
C-H	Cc1nncc(C(=O)Cc2n[c]cnn2)c1C=CC=NO + hydrogen atom ([H])	443
C-H	Cc1nncc(C(=O)Cc2nc[c]nn2)c1C=CC=NO + hydrogen atom ([H])	459
C-H	Cc1nncc(C(=O)Cc2nccnn2)c1[C]=CC=NO + hydrogen atom ([H])	425
C-H	Cc1nncc(C(=O)Cc2nccnn2)c1C=[C]C=NO + hydrogen atom ([H])	469
C-H	Cc1nncc(C(=O)Cc2nccnn2)c1C=C[C]=NO + hydrogen atom ([H])	445
O-H	Cc1nncc(C(=O)Cc2nccnn2)c1C=CC=N[O] + hydrogen atom ([H])	354

COC(=O)CCCC#N

bond	radicals formed	bond dissociation enthalpy (kJ/mol)
C-O	methyl radical ([CH3]) + N#CCCCC([O])=O	373
C-O	methoxy radical (C[O]) + N#CCCC[C]=O	424
C-C	CO[C]=O + [CH2]CCC#N	397
C-C	[CH2]C(=O)OC + [CH2]CC#N	370
C-C	[CH2]CC(=O)OC + [CH2]C#N	353
C-C	[CH2]CCC(=O)OC + [C]#N	512
C-H	[CH2]OC(=O)CCCC#N + hydrogen atom ([H])	417
C-H	COC(=O)[CH]CCC#N + hydrogen atom ([H])	400
C-H	COC(=O)C[CH]CC#N + hydrogen atom ([H])	423
C-H	COC(=O)CC[CH]C#N + hydrogen atom ([H])	392

NC(C=O)C(=O)NCC(=O)O

bond	radicals formed	bond dissociation enthalpy (kJ/mol)
C-N	amino radical ([NH2]) + O=C[CH]C(=O)NCC(=O)O	335
C-C	N[CH]C(=O)NCC(=O)O + formyl radical ([CH]=O)	301
C-C	N[CH]C=O + O=[C]NCC(=O)O	277
C-N	NC([C]=O)C=O + [NH]CC(=O)O	425
C-N	[NH]C(=O)C(N)C=O + [CH2]C(=O)O	404
C-C	[CH2]NC(=O)C(N)C=O + O=[C]O	355
C-O	NC(C=O)C(=O)NC[C]=O + hydroxyl radical ([OH])	459
N-H	[NH]C(C=O)C(=O)NCC(=O)O + hydrogen atom ([H])	428
C-H	N[C](C=O)C(=O)NCC(=O)O + hydrogen atom ([H])	317
C-H	NC([C]=O)C(=O)NCC(=O)O + hydrogen atom ([H])	393
N-H	NC(C=O)C(=O)[N]CC(=O)O + hydrogen atom ([H])	474
C-H	NC(C=O)C(=O)N[CH]C(=O)O + hydrogen atom ([H])	352
O-H	NC(C=O)C(=O)NCC([O])=O + hydrogen atom ([H])	464